## Reaction enthalpies from bond strengths (calculated, isolated molecules, 298.15 K, bond dissociation enthalpies in kcal/mol, machine-learned potential, ±0.6 kcal/mol)

COC1CC(S(C)(=O)=O)CCC1=O + OO → COC1CC(O)CCC1=O + CS(=O)(=O)O: ΔH -65.7 kcal/mol
  broken: C-S in COC1CC(S(C)(=O)=O)CCC1=O 71.8, O-O in OO 50.1
  formed: C-O in COC1CC(O)CCC1=O 97.2, S-O in CS(=O)(=O)O 90.4